Isomers, computed (isolated molecules, 298.15 K)

C7H10O3 (±0.5 kcal/mol)

isomer,ΔH relative to the lowest isomer listed (kcal/mol)
CC(=O)/C=C/[C@@H](O)C(C)=O,0.0
CC(=O)C(=O)/C=C/[C@@H](C)O,5.6
CCC(=O)/C=C\[C@@H](O)C=O,7.7
C=C(C)C(=O)/C=C/C(O)O,11.5
C=CCC(=O)/C=C/C(O)O,15.8
C#C[C@@H](O)[C@@H](O)CC(C)=O,29.0

C5H8O4S (±0.2 kcal/mol)

isomer,ΔH relative to the lowest isomer listed (kcal/mol)
CS(=O)(=O)/C=C/C(=O)CO,0.0
CS(=O)(=O)/C=C\C(=O)CO,2.4

C10H18O (±0.2 kcal/mol)

isomer,ΔH relative to the lowest isomer listed (kcal/mol)
C=CCOC/C=C/C(C)(C)C,0.0
C=CCOC/C=C\C(C)(C)C,4.4